Reaction enthalpies from bond strengths (computed, gas phase, 298.15 K, bond dissociation enthalpies in kJ/mol, machine-learned potential, ±2 kJ/mol):

CS(=O)CC(C=O)N=O + ClCl → O=CC(CS(=O)CCl)N=O + Cl: ΔH -104.4 kJ/mol
  broken: C-H in CS(=O)CC(C=O)N=O 425.8, Cl-Cl in ClCl 242.0
  formed: C-Cl in O=CC(CS(=O)CCl)N=O 341.1, H-Cl in Cl 431.1